**Heats of reaction, calculated (gas phase, 298.15 K, from a machine-learned potential, ±3 kJ/mol)**

reaction: type, ΔH (kJ/mol)
- COC(=O)COc1cccc(C(C)C)c1 + ClCl -> COC(=O)C(Cl)Oc1cccc(C(C)C)c1 + Cl: chlorination of a saturated carbon, -113
- CSC1CCC1P(C)C + [H][H] -> CCC(CP(C)C)SC: opening of the four-membered ring with hydrogen, -135
- CC(=O)Nc1c[nH]c2cc(C)ccc12 + ClCl -> CC(=O)Nc1c(Cl)[nH]c2cc(C)ccc12 + Cl: chlorination of the aromatic ring, -108
- CN(C)c1cccc(N(C)C)c1 + ClCl -> CN(C)c1cccc(N(C)C)c1Cl + Cl: chlorination of the aromatic ring, -107
- Cc1ccc2c(C(=O)O)c[nH]c2c1 + O[N+](=O)[O-] -> Cc1cc2[nH]cc(C(=O)O)c2cc1[N+](=O)[O-] + O: nitration of the aromatic ring with nitric acid, -119
- COc1ccc(C(C)C=O)cc1 + C#N -> COc1ccc(C(C)C(O)C#N)cc1: addition of hydrogen cyanide to the carbonyl group, -62
- O=[N+]([O-])C1CN(C(F)(F)F)CCO1 + ClCl -> O=[N+]([O-])C1(Cl)CN(C(F)(F)F)CCO1 + Cl: chlorination of a saturated carbon, -108
- CN(C)C1CCN(N(C)C)C1 + ClCl -> CN(C)C1CCN(N(C)CCl)C1 + Cl: chlorination of a saturated carbon, -141
- C#CC(O)C(=O)OCC(C)(C)C + C -> C#C + CC(O)C(=O)OCC(C)(C)C: exchange of groups with methane, 4
- COCC(=O)C=C(O)c1ccccc1 + ClCl -> COCC(=O)C=C(O)c1ccccc1Cl + Cl: chlorination of the aromatic ring, -108
- CSN1CCC(N)CC1 + ClCl -> CSN1CCC(N)C(Cl)C1 + Cl: chlorination of a saturated carbon, -143